Proton affinities, computed (isolated molecules, 298.15 K, ±0.5 kcal/mol):

**CC(=O)c1nc[nH]c1C**

ion formed: atom, proton affinity (kcal/mol)
- CC(=[OH+])c1nc[nH]c1C: O, 217.9

**CC(=O)c1nc[nH]n1**

- CC(=O)c1n[nH]c[nH+]1: N, 215.0
- CC(=O)c1nc[nH][nH+]1: N, 203.9

**CC(=O)c1ncc(C(O)c2ccc3ncsc3c2)[nH]1**

- CC(=O)c1[nH]c(C(O)c2ccc3ncsc3c2)c[nH+]1: N, 226.1
- CC(=O)c1ncc(C(O)c2ccc3[nH+]csc3c2)[nH]1: N, 219.1
- CC(=[OH+])c1ncc(C(O)c2ccc3ncsc3c2)[nH]1: O, 213.9